**Conformers (computed, gas phase, atoms numbered as in the SMILES, hydrogens last, from a machine-learned potential, ±0.4 kJ/mol)**

**CCCC(=O)NCC(N)=O**

conformer,shape,ΔE (kJ/mol)
1,C1-C2-C3-C4 65°; C2-C3-C4-O5 52°; C3-C4-N6-C7 -179°; C4-N6-C7-C8 -83°; N6-C7-C8-N9 68°; hydrogen bond N9-H···O5 2.02 Å,0.0
2,C1-C2-C3-C4 66°; C2-C3-C4-O5 46°; C3-C4-N6-C7 -179°; C4-N6-C7-C8 82°; N6-C7-C8-N9 -68°; hydrogen bond N9-H···O5 2.03 Å,1.0
3,C1-C2-C3-C4 179°; C2-C3-C4-O5 2°; C3-C4-N6-C7 -179°; C4-N6-C7-C8 -83°; N6-C7-C8-N9 67°; hydrogen bond N9-H···O5 2.04 Å,4.1

**CCCC(=O)NCCC(=O)O**

conformer,shape,ΔE (kJ/mol)
1,C1-C2-C3-C4 65°; C2-C3-C4-O5 49°; C3-C4-N6-C7 175°; C4-N6-C7-C8 -79°; N6-C7-C8-C9 -63°,0.0
2,C1-C2-C3-C4 176°; C2-C3-C4-O5 -53°; C3-C4-N6-C7 175°; C4-N6-C7-C8 -81°; N6-C7-C8-C9 -63°,2.7
3,C1-C2-C3-C4 -58°; C2-C3-C4-O5 111°; C3-C4-N6-C7 169°; C4-N6-C7-C8 -74°; N6-C7-C8-C9 -61°,3.3
4,C1-C2-C3-C4 -180°; C2-C3-C4-O5 -1°; C3-C4-N6-C7 -175°; C4-N6-C7-C8 82°; N6-C7-C8-C9 63°,3.7
5,C1-C2-C3-C4 -65°; C2-C3-C4-O5 -44°; C3-C4-N6-C7 180°; C4-N6-C7-C8 -74°; N6-C7-C8-C9 -178°,10.5

**CCCC(=O)NCCO**

conformer,shape,ΔE (kJ/mol)
1,C1-C2-C3-C4 -64°; C2-C3-C4-O5 -47°; C3-C4-N6-C7 174°; C4-N6-C7-C8 69°; N6-C7-C8-O9 -83°; hydrogen bond O9-H···O5 1.85 Å,0.0
2,C1-C2-C3-C4 177°; C2-C3-C4-O5 -46°; C3-C4-N6-C7 174°; C4-N6-C7-C8 67°; N6-C7-C8-O9 -85°; hydrogen bond O9-H···O5 1.85 Å,2.2
3,C1-C2-C3-C4 179°; C2-C3-C4-O5 0°; C3-C4-N6-C7 -174°; C4-N6-C7-C8 -67°; N6-C7-C8-O9 85°; hydrogen bond O9-H···O5 1.86 Å,3.9
4,C1-C2-C3-C4 58°; C2-C3-C4-O5 -108°; C3-C4-N6-C7 178°; C4-N6-C7-C8 66°; N6-C7-C8-O9 -86°; hydrogen bond O9-H···O5 1.85 Å,4.9
5,C1-C2-C3-C4 -58°; C2-C3-C4-O5 103°; C3-C4-N6-C7 171°; C4-N6-C7-C8 69°; N6-C7-C8-O9 -84°; hydrogen bond O9-H···O5 1.85 Å,5.1

**CCCC(=O)NCN(C)C**

conformer,shape,ΔE (kJ/mol)
1,C1-C2-C3-C4 66°; C2-C3-C4-O5 41°; C3-C4-N6-C7 -178°; C4-N6-C7-N8 97°; N6-C7-N8-C9 62°,0.0
2,C1-C2-C3-C4 67°; C2-C3-C4-O5 36°; C3-C4-N6-C7 178°; C4-N6-C7-N8 -109°; N6-C7-N8-C9 -169°,1.2
3,C1-C2-C3-C4 -66°; C2-C3-C4-O5 -41°; C3-C4-N6-C7 174°; C4-N6-C7-N8 -105°; N6-C7-N8-C9 70°,1.8
4,C1-C2-C3-C4 -176°; C2-C3-C4-O5 79°; C3-C4-N6-C7 175°; C4-N6-C7-N8 -96°; N6-C7-N8-C9 64°,2.4
5,C1-C2-C3-C4 177°; C2-C3-C4-O5 -29°; C3-C4-N6-C7 172°; C4-N6-C7-N8 -105°; N6-C7-N8-C9 -168°,3.8

**CCCC(=O)NCO**

conformer,shape,ΔE (kJ/mol)
1,C1-C2-C3-C4 66°; C2-C3-C4-O5 48°; C3-C4-N6-C7 176°; C4-N6-C7-O8 -63°; N6-C7-O8-H19 67°; hydrogen bond O8-H···O5 2.26 Å,0.0
2,C1-C2-C3-C4 -66°; C2-C3-C4-O5 -40°; C3-C4-N6-C7 173°; C4-N6-C7-O8 -63°; N6-C7-O8-H19 67°,0.4
3,C1-C2-C3-C4 -176°; C2-C3-C4-O5 46°; C3-C4-N6-C7 176°; C4-N6-C7-O8 -64°; N6-C7-O8-H19 67°; hydrogen bond O8-H···O5 2.29 Å,1.9
4,C1-C2-C3-C4 -179°; C2-C3-C4-O5 14°; C3-C4-N6-C7 -172°; C4-N6-C7-O8 63°; N6-C7-O8-H19 -68°,2.5

19
CCCC(=O)NCO conformer 1, 0.0 kJ/mol
C 1.6777 0.4956 1.4875
C 1.2420 1.5843 0.5175
C 0.6922 1.0074 -0.7823
C -0.5994 0.2600 -0.5456
O -1.5173 0.7343 0.1088
N -0.7099 -0.9705 -1.1124
C -1.8983 -1.7488 -0.8437
O -2.0407 -2.0814 0.5108
H 2.0600 0.9224 2.4129
H 2.4656 -0.1218 1.0535
H 0.8426 -0.1572 1.7439
H 0.4679 2.2017 0.9719
H 2.0843 2.2363 0.2848
H 1.4292 0.3561 -1.2570
H 0.4641 1.8094 -1.4863
H 0.1208 -1.4287 -1.4394
H -1.8290 -2.6787 -1.3993
H -2.7562 -1.1744 -1.1913
H -2.1955 -1.2461 0.9656

19
CCCC(=O)NCO conformer 2, 0.4 kJ/mol
C 2.2228 -0.7756 0.8941
C 2.0355 0.5726 0.2140
C 0.6101 1.0932 0.3498
C -0.3773 0.2195 -0.3902
O -0.1318 -0.2697 -1.4834
N -1.5763 0.0087 0.2157
C -2.6086 -0.6836 -0.5215
O -3.0304 0.0124 -1.6633
H 1.5779 -1.5285 0.4418
H 1.9811 -0.7154 1.9561
H 3.2509 -1.1218 0.8046
H 2.7165 1.3073 0.6448
H 2.2724 0.4892 -0.8457
H 0.3280 1.1724 1.4016
H 0.5313 2.0913 -0.0865
H -1.8285 0.5837 0.9990
H -2.2215 -1.6655 -0.7905
H -3.4728 -0.7942 0.1258
H -2.2794 0.0039 -2.2662

19
CCCC(=O)NCO conformer 3, 1.9 kJ/mol
C 0.4932 0.8568 2.9619
C 0.1114 -0.0170 1.7773
C -0.0447 0.7980 0.4993
C -0.5129 -0.0549 -0.6549
O -1.4365 -0.8491 -0.5498
N 0.1306 0.1147 -1.8417
C -0.2321 -0.7406 -2.9487
O 0.0612 -2.0923 -2.7181
H 0.6049 0.2642 3.8682
H 1.4367 1.3733 2.7825
H -0.2694 1.6134 3.1480
H 0.8689 -0.7876 1.6217
H -0.8269 -0.5354 1.9691
H 0.8876 1.3082 0.2485
H -0.8023 1.5710 0.6494
H 1.0188 0.5820 -1.8473
H 0.3374 -0.4316 -3.8195
H -1.2963 -0.6041 -3.1362
H -0.5295 -2.3690 -2.0096

19
CCCC(=O)NCO conformer 4, 2.5 kJ/mol
C 2.1671 1.9762 1.2094
C 0.7700 1.4011 1.0328
C 0.7719 0.2047 0.0968
C -0.6069 -0.3779 -0.1182
O -1.6354 0.1977 0.2016
N -0.6458 -1.6068 -0.7076
C -1.9305 -2.1414 -1.0959
O -2.5786 -1.3713 -2.0738
H 2.8482 1.2337 1.6265
H 2.5790 2.3037 0.2543
H 2.1583 2.8338 1.8798
H 0.3607 1.0987 1.9970
H 0.0918 2.1570 0.6396
H 1.4344 -0.5789 0.4721
H 1.1615 0.4958 -0.8835
H 0.1810 -1.9374 -1.1725
H -2.5427 -2.2169 -0.1985
H -1.7744 -3.1294 -1.5174
H -2.8095 -0.5423 -1.6425

**CCCC(=O)NCS(C)(=O)=O**

conformer,shape,ΔE (kJ/mol)
1,C1-C2-C3-C4 66°; C2-C3-C4-O5 32°; C3-C4-N6-C7 180°; C4-N6-C7-S8 -99°; N6-C7-S8-C9 68°,0.0
2,C1-C2-C3-C4 66°; C2-C3-C4-O5 42°; C3-C4-N6-C7 -174°; C4-N6-C7-S8 96°; N6-C7-S8-C9 -69°,0.5
3,C1-C2-C3-C4 -178°; C2-C3-C4-O5 10°; C3-C4-N6-C7 177°; C4-N6-C7-S8 -97°; N6-C7-S8-C9 71°,2.4
4,C1-C2-C3-C4 -56°; C2-C3-C4-O5 129°; C3-C4-N6-C7 175°; C4-N6-C7-S8 -90°; N6-C7-S8-C9 77°,2.5